Conformers (calculated, isolated molecules, atoms numbered as in the SMILES, hydrogens last, ±0.1 kcal/mol)

CCOc1cccnc1S(N)(=O)=O

conformer: shape | ΔE (kcal/mol)
1: C1-C2-O3-C4 179°; C2-O3-C4-C5 1°; N8-C9-S10-N11 -1°; C9-S10-N11-H22 -63° | 0.00
2: C1-C2-O3-C4 -76°; C2-O3-C4-C5 -7°; N8-C9-S10-N11 -1°; C9-S10-N11-H22 -64° | 1.24
3: C1-C2-O3-C4 173°; C2-O3-C4-C5 79°; N8-C9-S10-N11 -9°; C9-S10-N11-H22 -66° | 1.25
4: C1-C2-O3-C4 -74°; C2-O3-C4-C5 -13°; N8-C9-S10-N11 -124°; C9-S10-N11-H22 -99° | 3.74

CC#CCO/C=C/c1ccco1

1: C3-C4-O5-C6 -72°; C4-O5-C6-C7 2°; C6-C7-C8-C9 -179° | 0.00
2: C3-C4-O5-C6 -72°; C4-O5-C6-C7 2°; C6-C7-C8-C9 -180° | 0.00
3: C3-C4-O5-C6 -73°; C4-O5-C6-C7 3°; C6-C7-C8-C9 179° | 0.03
4: C3-C4-O5-C6 180°; C4-O5-C6-C7 0°; C6-C7-C8-C9 180° | 0.51
5: C3-C4-O5-C6 -65°; C4-O5-C6-C7 -176°; C6-C7-C8-C9 -179° | 1.12

O=C(O)c1cc(CF)n[nH]1

1: O1-C2-O3-H11 0°; O1-C2-C4-C5 -179°; C5-C6-C7-F8 1° | 0.00
2: O1-C2-O3-H11 0°; O1-C2-C4-C5 0°; C5-C6-C7-F8 2° | 1.04
3: O1-C2-O3-H11 180°; O1-C2-C4-C5 -180°; C5-C6-C7-F8 1° | 4.41

O=C[C@H](/C=C/C1CCC1)c1ccncc1

1: O1-C2-C3-C4 0°; C2-C3-C4-C5 -138°; C4-C5-C6-C7 126°; C2-C3-C10-C11 56° | 0.00
2: O1-C2-C3-C4 -1°; C2-C3-C4-C5 -135°; C4-C5-C6-C7 128°; C2-C3-C10-C11 -130° | 0.01
3: O1-C2-C3-C4 10°; C2-C3-C4-C5 122°; C4-C5-C6-C7 127°; C2-C3-C10-C11 53° | 0.28
4: O1-C2-C3-C4 113°; C2-C3-C4-C5 -23°; C4-C5-C6-C7 128°; C2-C3-C10-C11 71° | 0.68
5: O1-C2-C3-C4 8°; C2-C3-C4-C5 126°; C4-C5-C6-C7 -131°; C2-C3-C10-C11 56° | 1.31

O=C[C@H](/C=C\C1CCC1)c1ccncc1

1: O1-C2-C3-C4 1°; C2-C3-C4-C5 177°; C4-C5-C6-C7 114°; C2-C3-C10-C11 -92° | 0.00
2: O1-C2-C3-C4 8°; C2-C3-C4-C5 145°; C4-C5-C6-C7 -134°; C2-C3-C10-C11 -127° | 0.69
3: O1-C2-C3-C4 -116°; C2-C3-C4-C5 95°; C4-C5-C6-C7 -120°; C2-C3-C10-C11 -37° | 0.75
4: O1-C2-C3-C4 -112°; C2-C3-C4-C5 82°; C4-C5-C6-C7 140°; C2-C3-C10-C11 147° | 0.78
5: O1-C2-C3-C4 -118°; C2-C3-C4-C5 -71°; C4-C5-C6-C7 132°; C2-C3-C10-C11 -34° | 1.12

COc1nc2ccc(C)cc2[nH]1

conformer: shape; ΔE (kcal/mol)
1: C1-O2-C3-N4 0°; 0.00
2: C1-O2-C3-N4 -180°; 6.52